Deprotonation enthalpies of COC(=O)CCN=O, computed (isolated molecules, 298.15 K, from a machine-learned potential, ±0.5 kcal/mol):

ion formed: atom | deprotonation enthalpy (kcal/mol)
- COC(=O)[CH-]CN=O: C | 358.4